# Geometry and vibrations of CC(C)BCC(F)F, C5H11BF2, calculated (isolated molecules, Å, at the energy minimum)

19
CC(C)BCC(F)F C5H11BF2
H -1.06 -0.97 -2.41
C -1.24 0.08 -2.17
B 0.54 -0.06 -0.27
C 2.24 -0.16 1.67
F 1.53 -1.11 2.35
H 1.06 -1.01 -0.78
H 2.99 -0.67 1.07
C -1.79 -0.53 0.21
H -1.11 1.39 -0.46
H 0.63 1.22 1.56
H -2.28 0.30 -2.38
H -1.61 -1.59 0.03
F 2.90 0.57 2.61
H -1.61 -0.33 1.27
H -0.63 0.68 -2.84
H -2.84 -0.32 0.01
C -0.90 0.35 -0.71
H 1.89 1.47 0.37
C 1.30 0.69 0.88

Frequencies (harmonic, cm-1): 37, 47, 104, 122, 200, 225, 254, 274, 301, 388, 434, 492, 563, 622, 840, 878, 915, 933, 961, 982, 1014, 1055, 1088, 1120, 1144, 1159, 1198, 1219, 1282, 1318, 1381, 1391, 1402, 1416, 1421, 1450, 1494, 1501, 1513, 1517, 2580, 3006, 3025, 3026, 3026, 3082, 3097, 3100, 3104, 3105, 3108
Zero-point energy: 98.5 kcal/mol
Entropy at 298.15 K (vibrations below 60 cm^-1 counted as 60): 411.9 J/(mol K)
Rotational constants (GHz): 4.481, 0.828, 0.762